Distorted molecules, calculated positions (Å) and forces (eV/Å, ±0.009). Atoms in the order of the SMILES, hydrogens last

CC(=O)N/C=N\Cc1ccc(Cl)cc1

Energy above the relaxed shape: 1.526 eV

Positions:
C1 0.611 -2.944 1.229
C2 1.712 -2.107 1.068
O3 2.948 -2.484 0.996
N4 1.364 -0.762 0.876
C5 2.259 0.247 0.543
N6 2.098 1.514 0.428
C7 0.695 1.956 0.790
C8 -0.343 1.446 -0.201
C9 -1.653 1.209 0.227
C10 -2.685 0.839 -0.611
C11 -2.387 0.598 -1.951
Cl12 -3.593 0.046 -3.030
C13 -0.998 0.904 -2.475
C14 -0.079 1.306 -1.567
H15 0.961 -3.978 1.531
H16 -0.079 -2.629 2.126
H17 0.013 -3.084 0.375
H18 0.310 -0.550 0.936
H19 3.259 -0.190 0.373
H20 0.392 1.539 1.801
H21 0.718 2.999 0.786
H22 -1.850 1.344 1.278
H23 -3.656 0.600 -0.176
H24 -0.944 0.764 -3.448
H25 0.908 1.469 -1.930

Forces:
C1 -2.744 -3.876 4.147
C2 6.909 2.142 -1.491
O3 -4.599 1.305 0.445
N4 -2.481 0.261 0.496
C5 1.554 -0.425 -0.253
N6 -1.660 -0.627 0.739
C7 0.502 -2.702 -0.089
C8 -0.900 0.345 0.067
C9 1.193 0.529 0.671
C10 -0.250 -1.020 -0.862
C11 2.686 1.263 -0.105
Cl12 -0.126 -0.093 -0.216
C13 -5.363 -0.728 5.174
C14 1.005 0.084 0.071
H15 -0.266 1.206 -0.426
H16 1.188 -0.265 -1.778
H17 -0.741 0.219 -1.186
H18 2.469 -0.336 -0.208
H19 -0.545 0.360 0.015
H20 0.498 0.747 -0.873
H21 -0.122 1.592 0.246
H22 -0.186 0.007 0.198
H23 0.187 0.195 -0.394
H24 1.089 -0.464 -4.344
H25 0.705 0.282 -0.050

NCc1nccc([N+](=O)[O-])n1

Energy above the relaxed shape: 1.519 eV

Positions:
N1 -0.724 -0.597 -2.770
C2 -1.350 0.139 -1.802
C3 -0.729 0.192 -0.386
N4 -1.493 0.784 0.623
C5 -0.902 0.918 1.755
C6 0.339 0.454 2.015
C7 1.065 -0.079 0.932
N8 2.502 -0.602 1.072
O9 2.824 -0.434 2.226
O10 3.013 -1.002 0.170
N11 0.513 -0.231 -0.287
H12 -0.560 -1.628 -2.402
H13 0.199 -0.225 -2.885
H14 -2.426 -0.421 -1.547
H15 -1.601 1.143 -2.113
H16 -1.526 1.284 2.538
H17 0.823 0.488 2.984

Forces:
N1 1.672 -3.954 -0.645
C2 -4.572 -1.068 3.925
C3 -1.166 1.452 -0.275
N4 0.165 -0.967 -3.813
C5 -1.171 -0.127 1.227
C6 3.894 -1.117 -0.078
C7 -1.777 -0.062 -0.576
N8 -7.281 4.434 6.225
O9 2.178 -0.575 1.306
O10 4.952 -3.518 -6.783
N11 0.941 0.116 1.320
H12 -0.393 2.833 -1.078
H13 0.648 -0.042 -0.351
H14 2.316 1.659 -0.782
H15 -0.010 0.265 -0.077
H16 -0.126 0.519 0.612
H17 -0.268 0.154 -0.159

CC(=O)N[C@H]1C=C1[S@@](C)=O

Energy above the relaxed shape: 2.013 eV

Positions:
C1 0.916 2.844 1.061
C2 0.724 1.430 0.576
O3 1.197 1.031 -0.477
N4 0.006 0.613 1.392
C5 -0.179 -0.772 1.054
C6 -1.547 -1.372 1.056
C7 -1.041 -1.119 -0.112
S8 -1.233 -1.010 -1.851
C9 0.394 -1.676 -2.221
O10 -2.552 -2.292 -2.396
H11 0.204 3.126 1.833
H12 1.924 2.936 1.463
H13 0.829 3.518 0.214
H14 -0.351 0.968 2.261
H15 0.693 -1.385 1.263
H16 -2.350 -1.750 1.660
H17 1.130 -1.009 -1.777
H18 0.458 -2.688 -1.826
H19 0.478 -1.685 -3.304

Forces:
C1 0.021 -0.014 -0.002
C2 0.038 0.014 -0.023
O3 -0.028 -0.011 0.005
N4 -0.018 -0.033 0.019
C5 0.177 0.067 -0.051
C6 -0.021 -0.007 -0.167
C7 -0.576 -0.121 -0.301
S8 -3.260 -3.192 -0.916
C9 -0.144 -0.265 -0.301
O10 3.933 3.468 1.710
H11 -0.004 0.000 0.000
H12 -0.010 0.001 -0.007
H13 -0.008 -0.005 0.003
H14 -0.008 -0.010 -0.010
H15 -0.010 -0.004 -0.003
H16 -0.001 0.013 -0.001
H17 -0.078 0.076 0.055
H18 -0.010 0.046 -0.035
H19 0.007 -0.026 0.025

C=CCC(=S)CN

Energy above the relaxed shape: 3.688 eV

Positions:
C1 -0.465 -1.891 -1.379
C2 0.717 -1.122 -1.280
C3 0.984 -0.548 0.035
C4 0.649 0.864 0.082
S5 2.041 1.913 -0.240
C6 -0.652 1.403 0.378
N7 -0.852 1.090 1.869
H8 -1.041 -2.262 -0.493
H9 -0.730 -2.180 -2.321
H10 1.263 -0.907 -1.965
H11 2.130 -0.949 0.338
H12 0.404 -1.189 0.864
H13 -0.730 2.487 0.341
H14 -1.171 0.814 -0.206
H15 -0.370 1.551 2.453
H16 -1.855 1.204 1.921

Forces:
C1 3.288 1.907 2.049
C2 -10.503 -4.677 8.130
C3 1.933 -4.546 3.909
C4 6.548 3.509 -0.671
S5 -2.821 -1.531 0.518
C6 3.102 2.575 5.456
N7 -5.793 -5.386 -7.393
H8 0.652 0.790 -0.969
H9 -0.912 -1.137 -2.241
H10 6.189 2.557 -8.512
H11 -2.597 2.123 -0.716
H12 0.664 1.636 -1.790
H13 0.031 -0.237 -1.245
H14 -4.287 -2.368 -2.524
H15 4.301 4.743 4.863
H16 0.202 0.043 1.134